**Computed conformers (gas phase, atoms numbered as in the SMILES, hydrogens last, machine-learned potential, ±0.004 eV)**

CN[C@@]1(C(N)=O)OC[C@@H](C)C[C@H](S(C)(=O)=O)[C@H]1SC:

{"conformer": "1", "shape": "C1-N2-C3-C4 -56°; N2-C3-C4-N5 124°; C3-C4-N5-H24 169°; C11-C12-S13-C14 69°; C12-C17-S18-C19 -66°", "delta_e_ev": 0.000}
{"conformer": "2", "shape": "C1-N2-C3-C4 -48°; N2-C3-C4-N5 118°; C3-C4-N5-H24 -175°; C11-C12-S13-C14 -85°; C12-C17-S18-C19 -121°", "delta_e_ev": 0.062}
{"conformer": "3", "shape": "C1-N2-C3-C4 -68°; N2-C3-C4-N5 -49°; C3-C4-N5-H24 20°; C11-C12-S13-C14 -54°; C12-C17-S18-C19 -139°", "delta_e_ev": 0.080}
{"conformer": "4", "shape": "C1-N2-C3-C4 -58°; N2-C3-C4-N5 148°; C3-C4-N5-H24 4°; C11-C12-S13-C14 52°; C12-C17-S18-C19 59°; hydrogen bond N5-H···O15 2.27 Å", "delta_e_ev": 0.173}
{"conformer": "5", "shape": "C1-N2-C3-C4 63°; N2-C3-C4-N5 50°; C3-C4-N5-H24 -14°; C11-C12-S13-C14 -50°; C12-C17-S18-C19 63°", "delta_e_ev": 0.198}

CN[C@@]1(C(N)=O)OC[C@H](C)C[C@@H](S(C)(=O)=O)[C@@H]1SC:

{"conformer": "1", "shape": "C1-N2-C3-C4 -51°; N2-C3-C4-N5 113°; C3-C4-N5-H24 12°; C11-C12-S13-C14 -78°; C12-C17-S18-C19 122°", "delta_e_ev": 0.000}
{"conformer": "2", "shape": "C1-N2-C3-C4 -49°; N2-C3-C4-N5 113°; C3-C4-N5-H24 174°; C11-C12-S13-C14 50°; C12-C17-S18-C19 118°", "delta_e_ev": 0.064}
{"conformer": "3", "shape": "C1-N2-C3-C4 -72°; N2-C3-C4-N5 -45°; C3-C4-N5-H24 24°; C11-C12-S13-C14 53°; C12-C17-S18-C19 120°; hydrogen bond N2-H···O15 2.02 Å", "delta_e_ev": 0.082}
{"conformer": "4", "shape": "C1-N2-C3-C4 -166°; N2-C3-C4-N5 49°; C3-C4-N5-H24 -18°; C11-C12-S13-C14 -126°; C12-C17-S18-C19 124°", "delta_e_ev": 0.096}
{"conformer": "5", "shape": "C1-N2-C3-C4 37°; N2-C3-C4-N5 93°; C3-C4-N5-H24 175°; C11-C12-S13-C14 -165°; C12-C17-S18-C19 109°; hydrogen bond N2-H···O15 1.99 Å", "delta_e_ev": 0.099}

CN[C@@]1(C(N)=O)OCC[C@@H]2CNC[C@@H]21:

{"conformer": "1", "shape": "C1-N2-C3-C4 -56°; N2-C3-C4-N5 124°; C3-C4-N5-H19 -5°; N2 on C3 axial; C4 on C3 equatorial; C11 on C10 equatorial; C13 on C14 axial", "delta_e_ev": 0.000}
{"conformer": "2", "shape": "C1-N2-C3-C4 70°; N2-C3-C4-N5 96°; C3-C4-N5-H19 178°; N2 on C3 axial; C4 on C3 equatorial; C11 on C10 equatorial; C13 on C14 axial", "delta_e_ev": 0.113}
{"conformer": "3", "shape": "C1-N2-C3-C4 -67°; N2-C3-C4-N5 115°; C3-C4-N5-H19 176°; N2 on C3 axial; C4 on C3 equatorial; C11 on C10 equatorial; C13 on C14 axial", "delta_e_ev": 0.134}
{"conformer": "4", "shape": "C1-N2-C3-C4 -59°; N2-C3-C4-N5 124°; C3-C4-N5-H19 -177°", "delta_e_ev": 0.164}
{"conformer": "5", "shape": "C1-N2-C3-C4 38°; N2-C3-C4-N5 86°; C3-C4-N5-H19 176°; N2 on C3 axial; C4 on C3 equatorial; C11 on C10 equatorial; C13 on C14 axial", "delta_e_ev": 0.277}

CN[C@@]1(C(N)=O)OCC[C@@H]2CNC[C@H]21:

{"conformer": "1", "shape": "C1-N2-C3-C4 -57°; N2-C3-C4-N5 131°; C3-C4-N5-H19 -179°; N2 on C3 axial; C4 on C3 equatorial; C11 on C10 equatorial; C13 on C14 equatorial", "delta_e_ev": 0.000}
{"conformer": "2", "shape": "C1-N2-C3-C4 -63°; N2-C3-C4-N5 128°; C3-C4-N5-H19 177°; N2 on C3 axial; C4 on C3 equatorial; C11 on C10 equatorial; C13 on C14 equatorial", "delta_e_ev": 0.125}
{"conformer": "3", "shape": "C1-N2-C3-C4 -75°; N2-C3-C4-N5 -28°; C3-C4-N5-H19 -177°; N2 on C3 axial; C4 on C3 equatorial; C11 on C10 equatorial; C13 on C14 equatorial", "delta_e_ev": 0.197}
{"conformer": "4", "shape": "C1-N2-C3-C4 69°; N2-C3-C4-N5 96°; C3-C4-N5-H19 177°; N2 on C3 axial; C4 on C3 equatorial; C11 on C10 equatorial; C13 on C14 equatorial", "delta_e_ev": 0.211}
{"conformer": "5", "shape": "C1-N2-C3-C4 38°; N2-C3-C4-N5 90°; C3-C4-N5-H19 176°; N2 on C3 axial; C4 on C3 equatorial; C11 on C10 equatorial; C13 on C14 equatorial", "delta_e_ev": 0.236}

CN[C@@]1([C@@H](N)/C=C/C=N\O)NCC[C@@H]1S(N)(=O)=O:

{"conformer": "1", "shape": "C1-N2-C3-C4 -63°; N2-C3-C4-N5 179°; C3-C4-N5-H24 -165°; C3-C4-C6-C7 114°; C6-C7-C8-N9 178°; hydrogen bond N11-H···O18 2.26 Å; hydrogen bond N16-H···N5 2.03 Å", "delta_e_ev": 0.000}
{"conformer": "2", "shape": "C1-N2-C3-C4 -64°; N2-C3-C4-N5 -51°; C3-C4-N5-H24 60°; C3-C4-C6-C7 121°; C6-C7-C8-N9 -180°; hydrogen bond N16-H···N5 2.02 Å", "delta_e_ev": 0.040}
{"conformer": "3", "shape": "C1-N2-C3-C4 177°; N2-C3-C4-N5 -48°; C3-C4-N5-H24 77°; C3-C4-C6-C7 -119°; C6-C7-C8-N9 -178°; hydrogen bond N16-H···N5 1.99 Å", "delta_e_ev": 0.058}
{"conformer": "4", "shape": "C1-N2-C3-C4 -62°; N2-C3-C4-N5 -179°; C3-C4-N5-H24 -164°; C3-C4-C6-C7 120°; C6-C7-C8-N9 6°; hydrogen bond N11-H···O17 2.29 Å; hydrogen bond N16-H···N5 2.03 Å", "delta_e_ev": 0.111}
{"conformer": "5", "shape": "C1-N2-C3-C4 60°; N2-C3-C4-N5 -66°; C3-C4-N5-H24 -72°; C3-C4-C6-C7 -111°; C6-C7-C8-N9 -180°; hydrogen bond N11-H···O18 2.27 Å", "delta_e_ev": 0.112}

CN[C@@]1([C@@H](N)/C=C\C=N\O)NCC[C@H]1S(N)(=O)=O:

{"conformer": "1", "shape": "C1-N2-C3-C4 -143°; N2-C3-C4-N5 -162°; C3-C4-N5-H24 -161°; C3-C4-C6-C7 111°; C6-C7-C8-N9 -178°; hydrogen bond N16-H···N2 2.06 Å", "delta_e_ev": 0.000}
{"conformer": "2", "shape": "C1-N2-C3-C4 35°; N2-C3-C4-N5 53°; C3-C4-N5-H24 59°; C3-C4-C6-C7 110°; C6-C7-C8-N9 -27°; hydrogen bond O10-H···O18 2.06 Å; hydrogen bond N16-H···N2 2.03 Å", "delta_e_ev": 0.016}
{"conformer": "3", "shape": "C1-N2-C3-C4 -62°; N2-C3-C4-N5 -175°; C3-C4-N5-H24 -156°; C3-C4-C6-C7 139°; C6-C7-C8-N9 179°; hydrogen bond N2-H···O17 2.22 Å", "delta_e_ev": 0.020}
{"conformer": "4", "shape": "C1-N2-C3-C4 -61°; N2-C3-C4-N5 94°; C3-C4-N5-H24 -180°; C3-C4-C6-C7 116°; C6-C7-C8-N9 -177°; hydrogen bond N2-H···O17 2.13 Å; hydrogen bond N16-H···N2 2.17 Å", "delta_e_ev": 0.031}
{"conformer": "5", "shape": "C1-N2-C3-C4 -72°; N2-C3-C4-N5 176°; C3-C4-N5-H24 -96°; C3-C4-C6-C7 108°; C6-C7-C8-N9 -179°; hydrogen bond N2-H···O18 2.28 Å; hydrogen bond N11-H···N5 2.29 Å", "delta_e_ev": 0.098}